Computed electron affinities of radicals (isolated molecules, 298.15 K, machine-learned potential, ±2 kJ/mol)

radical                           anion                              electron affinity (kJ/mol)
C=Cc1ccc([NH])[nH]1               C=Cc1ccc([NH-])[nH]1               125.6
C=CC1=CC=C(N)[N]1                 C=Cc1ccc(N)[n-]1                   157.7
[CH2]C(=O)Nc1ccc(-c2ccccc2)[nH]1  [CH2-]C(=O)Nc1ccc(-c2ccccc2)[nH]1  213.6
CC(=O)NC1=CC=C(c2ccccc2)[N]1      CC(=O)Nc1ccc(-c2ccccc2)[n-]1       226.0
CC(=O)[N]c1ccc(-c2ccccc2)[nH]1    CC(=O)[N-]c1ccc(-c2ccccc2)[nH]1    229.0
[CH2]C(=O)Nc1ccc(C#N)[nH]1        [CH2-]C(=O)Nc1ccc(C#N)[nH]1        243.2
C=CC1=CC=C(C=O)[N]1               C=Cc1ccc(C=O)[n-]1                 276.2
CC(=O)[N]c1ccc(C#N)[nH]1          CC(=O)[N-]c1ccc(C#N)[nH]1          286.4
CC(=O)NC1=CC=C(C#N)[N]1           CC(=O)Nc1ccc(C#N)[n-]1             289.7